## Reaction energies, calculated (gas phase, 298.15 K, ±0.02 eV)

reaction: reaction enthalpy (eV) | Gibbs energy of reaction (eV)
NCC=CCCN + C (methane) = CC=CCCN + CN (methylamine): 0.174 | 0.093
NCC=CCCN + Br (hydrogen bromide) = NCCC(Br)CCN: -0.794 | -0.304
NCC=CCCN + ClCl (chlorine) = NCC=CCC(N)Cl + Cl (hydrogen chloride): -1.570 | -1.528
NCC=CCCN + O (water) = NCCC(O)CCN: -0.583 | -0.050
C#CCCCOOC + ClCl (chlorine) = C#CCC(Cl)COOC + Cl (hydrogen chloride): -1.288 | -1.261
C#CCCCOOC + C (methane) = C#C (acetylene) + CCCCOOC: 0.340 | 0.337
C#CCCCOOC + [H][H] (hydrogen) = C#CCCCO + CO (methanol): -2.911 | -3.068
C#CCCCOOC + C (methane) = C#CCCC + COOC: 0.263 | 0.178
CC(=O)NCC(N)C=O + ClCl (chlorine) = CC(=O)NC(Cl)C(N)C=O + Cl (hydrogen chloride): -1.342 | -1.323
CC(=O)NCC(N)C=O + O (water) = CC(=O)NCC(N)C(O)O: -0.446 | 0.087
CC(=O)NCC(N)C=O + CN (methylamine) = CN=CC(N)CNC(C)=O + O (water): -0.260 | -0.197
CC(=O)NCC(N)C=O + C#N (hydrogen cyanide) = CC(=O)NCC(N)C(O)C#N: -0.687 | -0.187